**Calculated conformers (gas phase, atoms numbered as in the SMILES, hydrogens last, from a machine-learned potential, ±0.1 kcal/mol)**

CS(=O)(=O)C=C=CCc1ccc(Cl)cc1:

{"conformer": "1", "shape": "C1-S2-C5-C6 -116°; C6-C7-C8-C9 -10°; C7-C8-C9-C10 102°", "energy_above_the_lowest_kcal_per_mol": 0.00}
{"conformer": "2", "shape": "C1-S2-C5-C6 112°; C6-C7-C8-C9 9°; C7-C8-C9-C10 -93°", "energy_above_the_lowest_kcal_per_mol": 0.05}
{"conformer": "3", "shape": "C1-S2-C5-C6 104°; C6-C7-C8-C9 -116°; C7-C8-C9-C10 60°", "energy_above_the_lowest_kcal_per_mol": 0.42}
{"conformer": "4", "shape": "C1-S2-C5-C6 109°; C6-C7-C8-C9 3°; C7-C8-C9-C10 -71°", "energy_above_the_lowest_kcal_per_mol": 0.66}

COCC(=O)C(=O)c1ccc(C)cc1:

{"conformer": "1", "shape": "C1-O2-C3-C4 -78°; O2-C3-C4-O5 4°; C3-C4-C6-O7 -42°; C4-C6-C8-C9 178°", "energy_above_the_lowest_kcal_per_mol": 0.00}
{"conformer": "2", "shape": "C1-O2-C3-C4 74°; O2-C3-C4-O5 3°; C3-C4-C6-O7 -30°; C4-C6-C8-C9 172°", "energy_above_the_lowest_kcal_per_mol": 0.30}
{"conformer": "3", "shape": "C1-O2-C3-C4 74°; O2-C3-C4-O5 2°; C3-C4-C6-O7 -35°; C4-C6-C8-C9 -6°", "energy_above_the_lowest_kcal_per_mol": 0.32}
{"conformer": "4", "shape": "C1-O2-C3-C4 169°; O2-C3-C4-O5 136°; C3-C4-C6-O7 -51°; C4-C6-C8-C9 -5°", "energy_above_the_lowest_kcal_per_mol": 0.36}
{"conformer": "5", "shape": "C1-O2-C3-C4 -168°; O2-C3-C4-O5 -137°; C3-C4-C6-O7 50°; C4-C6-C8-C9 6°", "energy_above_the_lowest_kcal_per_mol": 0.36}

NNc1[nH]c(OC(F)(F)F)nc1C(=O)CCO:

{"conformer": "1", "shape": "H18-N1-N2-C3 98°; N1-N2-C3-N4 27°; N4-C5-O6-C7 -175°; C5-O6-C7-F8 60°; N11-C12-C13-O14 -178°; hydrogen bond N2-H···O14 2.14 Å; hydrogen bond O17-H···O14 2.10 Å", "energy_above_the_lowest_kcal_per_mol": 0.00}
{"conformer": "2", "shape": "H18-N1-N2-C3 -98°; N1-N2-C3-N4 -27°; N4-C5-O6-C7 178°; C5-O6-C7-F8 -60°; N11-C12-C13-O14 178°; hydrogen bond N2-H···O14 2.11 Å; hydrogen bond O17-H···N11 1.94 Å", "energy_above_the_lowest_kcal_per_mol": 1.29}
{"conformer": "3", "shape": "H18-N1-N2-C3 100°; N1-N2-C3-N4 24°; N4-C5-O6-C7 82°; C5-O6-C7-F8 -64°; N11-C12-C13-O14 -178°; hydrogen bond N2-H···O14 2.11 Å; hydrogen bond O17-H···N11 1.94 Å", "energy_above_the_lowest_kcal_per_mol": 1.85}
{"conformer": "4", "shape": "H18-N1-N2-C3 96°; N1-N2-C3-N4 29°; N4-C5-O6-C7 -175°; C5-O6-C7-F8 60°; N11-C12-C13-O14 180°; hydrogen bond N2-H···O14 2.14 Å", "energy_above_the_lowest_kcal_per_mol": 2.69}
{"conformer": "5", "shape": "H18-N1-N2-C3 -144°; N1-N2-C3-N4 28°; N4-C5-O6-C7 -179°; C5-O6-C7-F8 61°; N11-C12-C13-O14 -179°; hydrogen bond N2-H···O14 2.14 Å", "energy_above_the_lowest_kcal_per_mol": 3.23}

CC(=O)Nc1cc(C(C)C)[nH]n1:

{"conformer": "1", "shape": "C1-C2-N4-C5 179°; C2-N4-C5-C6 1°; C6-C7-C8-C9 62°", "energy_above_the_lowest_kcal_per_mol": 0.00}
{"conformer": "2", "shape": "C1-C2-N4-C5 -179°; C2-N4-C5-C6 -1°; C6-C7-C8-C9 118°", "energy_above_the_lowest_kcal_per_mol": 0.27}
{"conformer": "3", "shape": "C1-C2-N4-C5 1°; C2-N4-C5-C6 -2°; C6-C7-C8-C9 62°", "energy_above_the_lowest_kcal_per_mol": 3.22}
{"conformer": "4", "shape": "C1-C2-N4-C5 2°; C2-N4-C5-C6 178°; C6-C7-C8-C9 62°", "energy_above_the_lowest_kcal_per_mol": 3.22}
{"conformer": "5", "shape": "C1-C2-N4-C5 0°; C2-N4-C5-C6 -179°; C6-C7-C8-C9 117°", "energy_above_the_lowest_kcal_per_mol": 3.43}

C[C@@H]1CN(C(N)=O)CCO1:

{"conformer": "1", "shape": "C3-N4-C5-N6 -27°; N4-C5-N6-H17 -166°", "energy_above_the_lowest_kcal_per_mol": 0.00}
{"conformer": "2", "shape": "C3-N4-C5-N6 173°; N4-C5-N6-H17 35°", "energy_above_the_lowest_kcal_per_mol": 0.00}
{"conformer": "3", "shape": "C3-N4-C5-N6 6°; N4-C5-N6-H17 -38°", "energy_above_the_lowest_kcal_per_mol": 0.06}
{"conformer": "4", "shape": "C3-N4-C5-N6 -168°; N4-C5-N6-H17 38°", "energy_above_the_lowest_kcal_per_mol": 0.07}
{"conformer": "5", "shape": "C3-N4-C5-N6 176°; N4-C5-N6-H17 -34°", "energy_above_the_lowest_kcal_per_mol": 4.30}

CCC(=N)[Si](C)(C)C:

{"conformer": "1", "shape": "C1-C2-C3-N4 0°; C2-C3-Si5-C6 58°", "energy_above_the_lowest_kcal_per_mol": 0.00}
{"conformer": "2", "shape": "C1-C2-C3-N4 86°; C2-C3-Si5-C6 171°", "energy_above_the_lowest_kcal_per_mol": 0.61}
{"conformer": "3", "shape": "C1-C2-C3-N4 -112°; C2-C3-Si5-C6 -93°", "energy_above_the_lowest_kcal_per_mol": 0.74}